# Enthalpies of isomers (computed, gas phase, 298.15 K)

## C4H9NO2 (±0.014 eV)

isomer	relative enthalpy (eV)
CON1CCCO1	3.873
CO[C@H]1C[C@@H]1NO	3.737
O[C@H]1CNCOC1	1.192
C/N=C(\O)CCO	0.916
NCC(=O)CCO	0.863
CN(C)C(=O)CO	0.615
CC(=O)N(C)CO	0.414
CC(=O)O[C@H](C)N	0.000

## C7H14ClNO (±0.009 eV)

isomer	relative enthalpy (eV)
CO[C@]1(Cl)CC[C@@H](C)NC1	0.005
CO[C@]1(Cl)CC[C@H](C)NC1	0.000

## C11H14S (±0.01 eV)

isomer	relative enthalpy (eV)
C#CC[C@H](C=C)S/C=C/C1CC1	0.007
C#CC[C@H](C=C)S/C=C\C1CC1	0.000

## C7H12N2O3 (±0.02 eV)

isomer	relative enthalpy (eV)
C=CO[C@H](/C=C/[N+](=O)[O-])N(C)C	5.316
COC(=O)/C=C/N(C)CC(N)=O	0.585
CC(=O)NCOC(=O)/C=C/CN	0.500
CN(/C=C/CC(=O)O)CC(N)=O	0.327
CC(=O)N/C=C\[C@H](O)NC(C)=O	0.000

## C13H12N2O3 (±0.012 eV)

isomer	relative enthalpy (eV)
C/N=C(/Cc1ccco1)c1ccc([N+](=O)[O-])cc1	0.048
C/N=C(\Cc1ccco1)c1ccc([N+](=O)[O-])cc1	0.000

## C3H5NO3 (±0.014 eV)

isomer	relative enthalpy (eV)
C=CCO[N+](=O)[O-]	5.346
O=[N+]([O-])C[C@H]1CO1	4.749
O=C1N[C@H](O)[C@@H]1O	1.231
N[C@H](C=O)C(=O)O	0.555
COC(=O)C(N)=O	0.268
O=CNCC(=O)O	0.000

## C9H10N2O2S (±0.03 eV)

isomer	relative enthalpy (eV)
C#CNS(=O)(=O)c1ccc(CN)cc1	1.723
CC(=O)c1scc2c1N(/C=N/O)CC2	1.102
COC(=O)CN(CC#N)c1cccs1	0.194
CC(=O)[C@H]1Cc2nnsc2C[C@@H]1C=O	0.131
O=C(CC1(O)CSC1)c1ccncn1	0.000

## C6H9F2NO2 (±0.009 eV)

isomer	relative enthalpy (eV)
NCCC(=O)/C=C(/O)C(F)F	0.353
NCCC(=O)/C=C(\O)C(F)F	0.000